Calculated tautomers (isolated molecules, 298.15 K, ±1.6 kJ/mol)

| tautomer A | tautomer B | ΔH (A to B) (kJ/mol) | ΔG (A to B) (kJ/mol) |
| --- | --- | --- | --- |
| O=c1ccc(NO)c[nH]1 | ONc1ccc(O)nc1 | -6 | -7 |
| N=CCB(O)O | NC=CB(O)O | 2 | 3 |
| C#CCOC(O)=CC | C#CCOC(=O)CC | -108 | -108 |
| OC(=CBr)NCCl | O=C(CBr)NCCl | -86 | -88 |
| OC(CBr)=NCCl | O=C(CBr)NCCl | -60 | -62 |
| COC1C=C(O)N(S)C1 | COC1CC(=O)N(S)C1 | -82 | -87 |
| CSCC(N)C=C(N)O | CSCC(N)CC(N)=O | -91 | -93 |
| CSCC(N)CC(=N)O | CSCC(N)CC(N)=O | -50 | -53 |